# Computed conformers (isolated molecules, atoms numbered as in the SMILES, hydrogens last, ±0.4 kJ/mol)

## COCCNC(=O)Cc1ccc(N)cc1

conformer: shape | relative energy (kJ/mol)
- 1: C1-O2-C3-C4 -176°; O2-C3-C4-N5 59°; C3-C4-N5-C6 133°; C4-N5-C6-O7 1°; N5-C6-C8-C9 11° | 0.0
- 2: C1-O2-C3-C4 -175°; O2-C3-C4-N5 64°; C3-C4-N5-C6 89°; C4-N5-C6-O7 6°; N5-C6-C8-C9 3° | 0.2
- 3: C1-O2-C3-C4 -176°; O2-C3-C4-N5 62°; C3-C4-N5-C6 99°; C4-N5-C6-O7 6°; N5-C6-C8-C9 11° | 0.2
- 4: C1-O2-C3-C4 164°; O2-C3-C4-N5 -61°; C3-C4-N5-C6 -80°; C4-N5-C6-O7 -20°; N5-C6-C8-C9 -79° | 0.8
- 5: C1-O2-C3-C4 -169°; O2-C3-C4-N5 60°; C3-C4-N5-C6 92°; C4-N5-C6-O7 17°; N5-C6-C8-C9 56° | 1.4

## COCNC(=O)CC#N

- 1: C1-O2-C3-N4 71°; O2-C3-N4-C5 -102°; C3-N4-C5-O6 -2°; N4-C5-C7-C8 -1° | 0.0
- 2: C1-O2-C3-N4 -69°; O2-C3-N4-C5 -88°; C3-N4-C5-O6 -4°; N4-C5-C7-C8 -5° | 6.3
- 3: C1-O2-C3-N4 68°; O2-C3-N4-C5 67°; C3-N4-C5-O6 -169°; N4-C5-C7-C8 67° | 13.6
- 4: C1-O2-C3-N4 -180°; O2-C3-N4-C5 -68°; C3-N4-C5-O6 166°; N4-C5-C7-C8 -64° | 16.4